Computed conformers (gas phase, atoms numbered as in the SMILES, hydrogens last, from a machine-learned potential, ±0.1 kcal/mol):

**CO[C@@](O)(C=O)CCl**

conformer: shape | relative energy (kcal/mol)
- 1: C1-O2-C3-O4 -49°; O2-C3-O4-H12 112°; O2-C3-C5-O6 -114°; O2-C3-C7-Cl8 -168°; hydrogen bond O4-H···O6 2.05 Å | 0.00
- 2: C1-O2-C3-O4 63°; O2-C3-O4-H12 100°; O2-C3-C5-O6 -119°; O2-C3-C7-Cl8 -51°; hydrogen bond O4-H···O6 2.05 Å | 0.69
- 3: C1-O2-C3-O4 -57°; O2-C3-O4-H12 -70°; O2-C3-C5-O6 33°; O2-C3-C7-Cl8 71° | 2.34
- 4: C1-O2-C3-O4 171°; O2-C3-O4-H12 -62°; O2-C3-C5-O6 99°; O2-C3-C7-Cl8 59° | 2.74
- 5: C1-O2-C3-O4 64°; O2-C3-O4-H12 -102°; O2-C3-C5-O6 126°; O2-C3-C7-Cl8 90° | 3.66

**N[C@@H]1C[C@@H](OC(F)(F)F)C[C@@H]1S(=O)(=O)c1nnns1**

- 1: H20-N1-C2-C3 -83°; C3-C4-O5-C6 -99°; C4-O5-C6-F7 177°; C10-C11-S12-O13 -77°; C11-S12-C15-N16 -43° | 0.00
- 2: H20-N1-C2-C3 -173°; C3-C4-O5-C6 -101°; C4-O5-C6-F7 -63°; C10-C11-S12-O13 43°; C11-S12-C15-N16 46° | 0.41
- 3: H20-N1-C2-C3 -164°; C3-C4-O5-C6 -92°; C4-O5-C6-F7 -64°; C10-C11-S12-O13 -68°; C11-S12-C15-N16 -42° | 1.16
- 4: H20-N1-C2-C3 -69°; C3-C4-O5-C6 -150°; C4-O5-C6-F7 -55°; C10-C11-S12-O13 66°; C11-S12-C15-N16 63°; hydrogen bond N1-H···O14 2.25 Å | 1.71
- 5: H20-N1-C2-C3 -71°; C3-C4-O5-C6 -151°; C4-O5-C6-F7 -55°; C10-C11-S12-O13 60°; C11-S12-C15-N16 -32°; hydrogen bond N1-H···O14 2.18 Å | 1.75

**N[C@@H]1C[C@H](OC(F)(F)F)C[C@@H]1S(=O)(=O)c1nnns1**

- 1: H20-N1-C2-C3 38°; C3-C4-O5-C6 157°; C4-O5-C6-F7 -62°; C10-C11-S12-O13 -78°; C11-S12-C15-N16 -43° | 0.00
- 2: H20-N1-C2-C3 -178°; C3-C4-O5-C6 151°; C4-O5-C6-F7 -65°; C10-C11-S12-O13 -39°; C11-S12-C15-N16 11° | 0.55
- 3: H20-N1-C2-C3 52°; C3-C4-O5-C6 98°; C4-O5-C6-F7 -57°; C10-C11-S12-O13 -55°; C11-S12-C15-N16 -39° | 0.79
- 4: H20-N1-C2-C3 35°; C3-C4-O5-C6 97°; C4-O5-C6-F7 63°; C10-C11-S12-O13 -174°; C11-S12-C15-N16 58° | 1.12
- 5: H20-N1-C2-C3 162°; C3-C4-O5-C6 154°; C4-O5-C6-F7 -65°; C10-C11-S12-O13 62°; C11-S12-C15-N16 -36°; hydrogen bond N1-H···O14 2.26 Å | 1.37

**N[C@@H]1C[C@H](OC(F)(F)F)C[C@H]1S(=O)(=O)c1nnns1**

- 1: H20-N1-C2-C3 -179°; C3-C4-O5-C6 157°; C4-O5-C6-F7 -63°; C10-C11-S12-O13 45°; C11-S12-C15-N16 -25° | 0.00
- 2: H20-N1-C2-C3 -177°; C3-C4-O5-C6 155°; C4-O5-C6-F7 177°; C10-C11-S12-O13 45°; C11-S12-C15-N16 -31° | 0.15
- 3: H20-N1-C2-C3 -60°; C3-C4-O5-C6 154°; C4-O5-C6-F7 -65°; C10-C11-S12-O13 165°; C11-S12-C15-N16 21° | 0.15
- 4: H20-N1-C2-C3 178°; C3-C4-O5-C6 151°; C4-O5-C6-F7 56°; C10-C11-S12-O13 -70°; C11-S12-C15-N16 20° | 0.47
- 5: H20-N1-C2-C3 -178°; C3-C4-O5-C6 92°; C4-O5-C6-F7 -177°; C10-C11-S12-O13 -55°; C11-S12-C15-N16 -1° | 0.53

**NC(=O)[C@@H]1C[C@@H]2CCCC[C@]2(CN[C@@H]2CCCCCN2)C1**

- 1: H22-N1-C2-O3 -5°; N1-C2-C4-C5 -97°; C10-C11-C12-N13 -58°; C11-C12-N13-C14 -170°; C12-N13-C14-C15 -65°; C5 on C6 equatorial; C12 on C11 equatorial; C21 on C11 axial | 0.00
- 2: H22-N1-C2-O3 0°; N1-C2-C4-C5 -124°; C10-C11-C12-N13 -177°; C11-C12-N13-C14 173°; C12-N13-C14-C15 -71°; C5 on C6 equatorial; C12 on C11 equatorial; C21 on C11 axial | 0.93
- 3: H22-N1-C2-O3 -175°; N1-C2-C4-C5 -113°; C10-C11-C12-N13 -175°; C11-C12-N13-C14 -167°; C12-N13-C14-C15 -160° | 0.95
- 4: H22-N1-C2-O3 173°; N1-C2-C4-C5 31°; C10-C11-C12-N13 66°; C11-C12-N13-C14 118°; C12-N13-C14-C15 -168°; C5 on C6 equatorial; C12 on C11 equatorial; C21 on C11 axial | 2.21

**NC(=O)[C@@H]1C[C@H]2CCCC[C@@]2(CN[C@H]2CCCCCN2)C1**

- 1: H22-N1-C2-O3 178°; N1-C2-C4-C5 90°; C10-C11-C12-N13 -176°; C11-C12-N13-C14 105°; C12-N13-C14-C15 85°; C5 on C6 axial; C12 on C11 axial; C21 on C11 equatorial; hydrogen bond N1-H···N13 2.14 Å | 0.00
- 2: H22-N1-C2-O3 -176°; N1-C2-C4-C5 -93°; C10-C11-C12-N13 -178°; C11-C12-N13-C14 168°; C12-N13-C14-C15 150°; C5 on C6 axial; C12 on C11 axial; C21 on C11 equatorial | 1.11
- 3: H22-N1-C2-O3 -6°; N1-C2-C4-C5 -94°; C10-C11-C12-N13 -176°; C11-C12-N13-C14 168°; C12-N13-C14-C15 64°; C5 on C6 axial; C12 on C11 axial; C21 on C11 equatorial | 1.64
- 4: H22-N1-C2-O3 7°; N1-C2-C4-C5 71°; C10-C11-C12-N13 174°; C11-C12-N13-C14 -166°; C12-N13-C14-C15 70°; C5 on C6 equatorial; C12 on C11 equatorial; C21 on C11 axial; hydrogen bond N1-H···N13 2.05 Å | 1.94
- 5: H22-N1-C2-O3 -176°; N1-C2-C4-C5 -101°; C10-C11-C12-N13 62°; C11-C12-N13-C14 -179°; C12-N13-C14-C15 175°; C5 on C6 axial; C12 on C11 axial; C21 on C11 equatorial | 2.42